# Conformers, calculated (gas phase, atoms numbered as in the SMILES, hydrogens last, ±0.4 kJ/mol)

## C#Cc1c(C)cc2c(c1P(C)C)[C@@H](SC)[C@H](C(=O)OC)[C@@H]2C

| conformer | shape | relative energy (kJ/mol) |
| --- | --- | --- |
| 1 | C8-C9-P10-C11 133°; C8-C13-S14-C15 -167°; C13-C16-C17-O18 139°; C16-C17-O19-C20 -178° | 0.0 |
| 2 | C8-C9-P10-C11 133°; C8-C13-S14-C15 58°; C13-C16-C17-O18 -31°; C16-C17-O19-C20 177° | 1.8 |
| 3 | C8-C9-P10-C11 -122°; C8-C13-S14-C15 59°; C13-C16-C17-O18 142°; C16-C17-O19-C20 -178° | 3.3 |
| 4 | C8-C9-P10-C11 133°; C8-C13-S14-C15 -131°; C13-C16-C17-O18 -10°; C16-C17-O19-C20 179° | 3.4 |

## CC[C@@H]1[C@@H](NCn2nc(F)c(/C=N/O)c2F)C[C@@]1(C#N)S(N)(=O)=O

| conformer | shape | relative energy (kJ/mol) |
| --- | --- | --- |
| 1 | C1-C2-C3-C4 -72°; C3-C4-N5-C6 -176°; C4-N5-C6-N7 -58°; N5-C6-N7-N8 87°; C9-C11-C12-N13 175°; hydrogen bond N5-H···O24 2.23 Å | 0.0 |
| 2 | C1-C2-C3-C4 -176°; C3-C4-N5-C6 -81°; C4-N5-C6-N7 60°; N5-C6-N7-N8 66°; C9-C11-C12-N13 -3°; hydrogen bond N5-H···O24 2.24 Å | 0.0 |
| 3 | C1-C2-C3-C4 180°; C3-C4-N5-C6 -174°; C4-N5-C6-N7 -56°; N5-C6-N7-N8 95°; C9-C11-C12-N13 -1° | 5.1 |
| 4 | C1-C2-C3-C4 37°; C3-C4-N5-C6 -84°; C4-N5-C6-N7 59°; N5-C6-N7-N8 67°; C9-C11-C12-N13 -3°; hydrogen bond N5-H···O23 2.14 Å | 7.0 |
| 5 | C1-C2-C3-C4 28°; C3-C4-N5-C6 -174°; C4-N5-C6-N7 -56°; N5-C6-N7-N8 97°; C9-C11-C12-N13 180° | 10.3 |

## CC[C@@H]1[C@@H](NCn2nc(F)c(/C=N\O)c2F)C[C@]1(C#N)S(N)(=O)=O

| conformer | shape | relative energy (kJ/mol) |
| --- | --- | --- |
| 1 | C1-C2-C3-C4 -176°; C3-C4-N5-C6 -87°; C4-N5-C6-N7 64°; N5-C6-N7-N8 48°; C9-C11-C12-N13 31° | 0.0 |
| 2 | C1-C2-C3-C4 -177°; C3-C4-N5-C6 168°; C4-N5-C6-N7 51°; N5-C6-N7-N8 -97°; C9-C11-C12-N13 165° | 1.4 |
| 3 | C1-C2-C3-C4 28°; C3-C4-N5-C6 -175°; C4-N5-C6-N7 -55°; N5-C6-N7-N8 102°; C9-C11-C12-N13 -151° | 8.1 |
| 4 | C1-C2-C3-C4 -175°; C3-C4-N5-C6 -171°; C4-N5-C6-N7 -55°; N5-C6-N7-N8 -65°; C9-C11-C12-N13 41° | 12.9 |
| 5 | C1-C2-C3-C4 -172°; C3-C4-N5-C6 -174°; C4-N5-C6-N7 -77°; N5-C6-N7-N8 98°; C9-C11-C12-N13 29° | 21.1 |

## CN(C)[C@@H]1COC(=O)[C@@H]1[SiH3]

| conformer | shape | relative energy (kJ/mol) |
| --- | --- | --- |
| 1 | C1-N2-C4-C5 -54° | 0.0 |
| 2 | C1-N2-C4-C5 45° | 4.9 |
| 3 | C1-N2-C4-C5 -169° | 16.2 |
| 4 | C1-N2-C4-C5 61° | 22.4 |

## FC(F)/N=C/C=C/OC(F)(F)F

| conformer | shape | relative energy (kJ/mol) |
| --- | --- | --- |
| 1 | F1-C2-N4-C5 126°; N4-C5-C6-C7 -180°; C6-C7-O8-C9 -178°; C7-O8-C9-F10 -59° | 0.0 |
| 2 | F1-C2-N4-C5 9°; N4-C5-C6-C7 -180°; C6-C7-O8-C9 0°; C7-O8-C9-F10 60° | 4.4 |
| 3 | F1-C2-N4-C5 -59°; N4-C5-C6-C7 180°; C6-C7-O8-C9 -180°; C7-O8-C9-F10 60° | 7.4 |
| 4 | F1-C2-N4-C5 8°; N4-C5-C6-C7 6°; C6-C7-O8-C9 -176°; C7-O8-C9-F10 -179° | 7.6 |
| 5 | F1-C2-N4-C5 59°; N4-C5-C6-C7 -180°; C6-C7-O8-C9 0°; C7-O8-C9-F10 61° | 11.8 |

## FC(F)/N=C/C=C\OC(F)(F)F

| conformer | shape | relative energy (kJ/mol) |
| --- | --- | --- |
| 1 | F1-C2-N4-C5 129°; N4-C5-C6-C7 -180°; C6-C7-O8-C9 -179°; C7-O8-C9-F10 -60° | 0.0 |
| 2 | F1-C2-N4-C5 9°; N4-C5-C6-C7 -2°; C6-C7-O8-C9 -179°; C7-O8-C9-F10 180° | 16.0 |
| 3 | F1-C2-N4-C5 -130°; N4-C5-C6-C7 179°; C6-C7-O8-C9 -1°; C7-O8-C9-F10 62° | 22.6 |